# Computed enthalpies of isomers of C11H11ClN2O3 (gas phase, 298.15 K, ±1.1 kJ/mol)

isomer: enthalpy above the lowest of these (kJ/mol)
- CC(=O)N/C=N/OC(=O)Cc1ccc(Cl)cc1: 15
- CC(=O)N/C=N\OC(=O)Cc1ccc(Cl)cc1: 0